**Calculated enthalpies of homolysis of CS(=O)(=O)C(Br)NC(=O)c1ccccc1 (isolated molecules, 298.15 K, machine-learned potential, ±0.6 kcal/mol)**

| bond | radicals formed | enthalpy of homolysis (kcal/mol) |
| --- | --- | --- |
| C-Br | CS(=O)(=O)[CH]NC(=O)c1ccccc1 + [Br] (bromine atom) | 58.6 |
| C-S | C[S](=O)=O + O=C(N[CH]Br)c1ccccc1 | 63.3 |
| C-S | [CH3] (methyl radical) + O=C(NC(Br)[S](=O)=O)c1ccccc1 | 73.2 |
| C-N | CS(=O)(=O)[CH]Br + [NH]C(=O)c1ccccc1 | 94.0 |
| C-H | CS(=O)(=O)[C](Br)NC(=O)c1ccccc1 + [H] (hydrogen atom) | 95.6 |
| C-N | CS(=O)(=O)C([NH])Br + O=[C]c1ccccc1 | 96.5 |
| C-H | [CH2]S(=O)(=O)C(Br)NC(=O)c1ccccc1 + [H] (hydrogen atom) | 104.4 |
| C-C | CS(=O)(=O)C(Br)N[C]=O + [c]1ccccc1 (phenyl radical) | 104.4 |
| N-H | CS(=O)(=O)C(Br)[N]C(=O)c1ccccc1 + [H] (hydrogen atom) | 108.6 |
| C-H | CS(=O)(=O)C(Br)NC(=O)c1[c]cccc1 + [H] (hydrogen atom) | 111.4 |
| C-H | CS(=O)(=O)C(Br)NC(=O)c1cc[c]cc1 + [H] (hydrogen atom) | 113.0 |
| C-H | CS(=O)(=O)C(Br)NC(=O)c1c[c]ccc1 + [H] (hydrogen atom) | 113.2 |